Computed geometry and vibrations (gas phase, Å, at the energy minimum):

CC[C@@]12CCC[C@@H]1NC[C@@H]1[C@H](O)C[C@@H]12, C12H21NO

35
CC[C@@]12CCC[C@@H]1NC[C@@H]1[C@H](O)C[C@@H]12 C12H21NO
C -2.783 1.590 0.299
H 2.015 0.987 -1.440
C -0.788 -0.664 -0.553
C 1.573 1.784 -0.843
H -1.784 0.349 1.745
C 0.030 -1.172 -1.767
C -0.518 -2.011 0.184
H -0.352 2.690 -0.576
H -1.150 1.975 1.631
C 1.870 1.550 0.634
H -3.507 1.993 1.006
H 1.935 -2.536 -0.712
H 1.654 2.459 1.199
H -0.347 1.513 -1.882
H -2.562 2.370 -0.429
H 2.292 -0.927 1.503
H 2.904 1.271 0.837
H -1.402 -2.537 0.544
C 0.890 0.454 1.051
H -0.444 -1.090 -2.744
N 1.486 -0.875 0.892
H 0.588 0.585 2.100
C -0.373 0.639 0.145
H 1.029 -0.747 -1.817
C 0.046 1.720 -0.886
C 0.078 -2.576 -1.140
C -1.526 1.139 1.034
H 0.019 -1.623 2.237
O 1.337 -3.199 -1.075
H -0.590 -3.288 -1.620
H 1.964 2.731 -1.213
C 0.508 -1.889 1.289
H 1.014 -2.845 1.427
H -3.267 0.770 -0.229
H -1.839 -0.588 -0.831

Harmonic vibrations (cm^-1): 50, 67, 115, 174, 188, 204, 244, 257, 291, 328, 352, 386, 422, 437, 449, 472, 532, 556, 576, 590, 660, 721, 770, 788, 805, 828, 855, 876, 902, 919, 938, 953, 966, 978, 1006, 1024, 1030, 1049, 1062, 1065, 1081, 1088, 1107, 1134, 1138, 1152, 1172, 1188, 1211, 1228, 1246, 1257, 1262, 1269, 1290, 1304, 1314, 1321, 1329, 1330, 1342, 1350, 1364, 1370, 1375, 1386, 1421, 1421, 1452, 1468, 1475, 1484, 1488, 1497, 1506, 1509, 1512, 1515, 2947, 2955, 3008, 3031, 3039, 3043, 3047, 3062, 3067, 3071, 3083, 3084, 3088, 3088, 3098, 3112, 3114, 3119, 3146, 3507, 3763
Zero-point energy: 8.723 eV
Entropy at 298.15 K (vibrations below 60 cm^-1 counted as 60): 457.6 J/(mol K)
Rotational constants (GHz): 1.001, 0.620, 0.535

CC[C@@]12CCC[C@@H]1NC[C@@H]1[C@H](O)C[C@H]12, C12H21NO

35
CC[C@@]12CCC[C@@H]1NC[C@@H]1[C@H](O)C[C@H]12 C12H21NO
C -2.279 2.039 0.289
H 2.632 1.320 0.324
C -0.423 0.390 -2.190
C 2.045 1.217 1.235
C -0.198 -1.097 -2.558
H 2.563 1.784 2.007
H -1.868 0.766 1.961
H 1.191 0.008 -0.880
C -1.712 0.750 0.877
H 1.411 -2.401 -0.364
O 1.128 -1.245 -3.040
H -0.830 -2.208 1.496
H -3.355 2.097 0.453
H 0.578 2.547 0.278
H 1.322 -2.182 -3.095
H -2.101 2.109 -0.783
H -0.022 -3.420 -0.255
H 2.276 -0.494 2.603
C 1.886 -0.269 1.612
C 0.339 -2.396 -0.156
H 0.128 1.120 -2.779
C -0.223 0.531 0.619
H -2.285 -0.103 0.504
C 0.380 -0.575 1.554
H 2.423 -0.910 0.914
H -1.826 2.913 0.755
H -1.488 0.618 -2.203
H -0.909 -1.559 -3.245
H -1.444 -1.471 -0.871
N 0.124 -1.986 1.243
C -0.366 -1.406 -1.050
H 0.225 2.152 1.955
H -0.045 -0.413 2.548
C 0.619 1.747 1.018
C 0.103 0.025 -0.777

Harmonic vibrations (cm^-1): 87, 110, 129, 137, 168, 189, 216, 231, 258, 276, 293, 318, 385, 387, 409, 482, 485, 552, 574, 612, 636, 663, 743, 771, 802, 815, 839, 872, 904, 921, 928, 939, 946, 981, 989, 1012, 1040, 1043, 1058, 1076, 1092, 1101, 1134, 1143, 1152, 1166, 1187, 1197, 1207, 1228, 1248, 1250, 1260, 1262, 1278, 1300, 1304, 1307, 1319, 1335, 1342, 1345, 1368, 1379, 1395, 1401, 1416, 1419, 1439, 1483, 1490, 1494, 1496, 1497, 1506, 1508, 1517, 1524, 3010, 3017, 3018, 3027, 3038, 3044, 3045, 3048, 3054, 3058, 3070, 3074, 3082, 3087, 3097, 3114, 3117, 3126, 3139, 3522, 3836
Zero-point energy: 8.703 eV
Entropy at 298.15 K (vibrations below 60 cm^-1 counted as 60): 462.3 J/(mol K)
Rotational constants (GHz): 0.874, 0.649, 0.535

O=C(OC[C@@H]1CCCOC1)[C@@]12CCC[C@@H]1C[C@@H](OC(F)(F)F)CC2, C17H25F3O4

49
O=C(OC[C@@H]1CCCOC1)[C@@]12CCC[C@@H]1C[C@@H](OC(F)(F)F)CC2 C17H25F3O4
C -2.341 1.831 -0.446
O -0.556 -0.295 -1.492
H -4.411 0.792 -2.813
F 1.686 0.860 5.521
C 1.913 0.228 -0.293
C 1.976 -0.190 2.197
H -4.699 0.514 0.215
F 2.809 -0.817 4.759
C 3.550 -0.981 -1.672
O -0.798 -2.165 -0.273
O 1.458 0.364 3.436
H -2.756 2.239 0.485
C 1.825 -2.123 0.626
H 0.494 0.924 1.172
H -1.260 1.963 -0.430
H 3.918 -0.609 -2.626
C -4.231 2.555 -1.617
C 2.142 -1.588 -1.828
H 1.393 -3.111 0.474
H 3.062 -0.247 2.276
C 1.574 0.767 1.093
H -5.836 1.147 -1.849
C -1.977 -0.294 -1.727
F 3.374 1.180 4.220
H 1.437 0.868 -1.035
C 1.394 -1.572 1.983
H -2.406 -0.158 0.348
C -2.711 0.356 -0.566
H 4.259 -1.735 -1.333
H 2.050 1.735 1.255
H -2.101 0.279 -2.641
H 2.156 -2.666 -1.987
H -4.501 -0.812 -0.918
C 1.410 -1.209 -0.529
H -4.508 3.214 -2.437
C -4.228 0.227 -0.728
C -4.745 1.143 -1.835
H 0.305 -1.505 2.029
C 2.312 0.393 4.456
H 1.625 -1.129 -2.671
H 1.715 -2.236 2.784
H -4.647 2.964 -0.687
H -2.314 -1.319 -1.873
C -0.092 -1.295 -0.723
H 3.999 -0.086 0.263
C 3.413 0.148 -0.626
H 3.776 1.104 -0.997
O -2.815 2.582 -1.549
H 2.912 -2.238 0.608

Harmonic vibrations (cm^-1): 16, 21, 23, 34, 54, 64, 78, 105, 110, 124, 141, 169, 201, 206, 240, 262, 265, 281, 317, 331, 338, 372, 390, 412, 436, 443, 454, 467, 485, 504, 515, 553, 586, 628, 637, 662, 674, 679, 697, 753, 786, 801, 818, 828, 858, 867, 877, 882, 892, 896, 917, 933, 944, 948, 978, 988, 1013, 1030, 1041, 1050, 1053, 1055, 1070, 1077, 1081, 1088, 1106, 1128, 1152, 1153, 1173, 1180, 1192, 1195, 1214, 1224, 1226, 1240, 1252, 1267, 1279, 1284, 1298, 1306, 1315, 1323, 1326, 1330, 1335, 1337, 1344, 1348, 1351, 1362, 1374, 1380, 1386, 1391, 1401, 1404, 1406, 1419, 1433, 1438, 1484, 1488, 1491, 1495, 1496, 1496, 1500, 1504, 1513, 1514, 1525, 1773, 2978, 2987, 3028, 3030, 3042, 3043, 3054, 3054, 3056, 3057, 3068, 3071, 3072, 3078, 3082, 3087, 3092, 3095, 3103, 3105, 3108, 3109, 3112, 3121, 3148
Zero-point energy: 11.334 eV
Entropy at 298.15 K (vibrations below 60 cm^-1 counted as 60): 648.6 J/(mol K)
Rotational constants (GHz): 0.320, 0.131, 0.108

O=C(OC[C@@H]1CCCOC1)[C@@]12CCC[C@@H]1C[C@H](OC(F)(F)F)CC2, C17H25F3O4

49
O=C(OC[C@@H]1CCCOC1)[C@@]12CCC[C@@H]1C[C@H](OC(F)(F)F)CC2 C17H25F3O4
C -0.153 1.786 -0.219
H -1.534 1.929 1.437
H -0.946 -4.369 -2.249
F -1.332 3.416 3.532
O -2.617 -2.926 0.211
H 2.382 2.699 0.593
C -2.718 -4.306 -0.099
H -1.093 3.714 -0.625
H 0.507 -4.617 -1.286
O 2.102 -0.980 -0.408
H -0.272 -2.018 -2.969
H -0.121 3.045 -2.722
H 2.651 2.462 -1.776
H -3.303 -4.754 0.701
H -0.854 -4.911 0.754
C -1.917 -2.224 -0.796
F 0.196 4.938 3.540
C 0.606 3.254 -1.938
H -2.440 -2.334 -1.758
C -1.350 -4.954 -0.217
C 1.269 1.291 -0.576
C 1.785 1.113 1.911
H -3.271 -4.425 -1.041
C 1.627 2.097 -1.857
C -0.603 1.416 1.192
H 0.030 -2.574 0.009
H -1.467 -6.006 -0.484
C -0.098 3.270 -0.581
H 3.223 1.184 0.310
H 2.504 1.380 2.685
H 1.710 0.024 1.895
C -0.008 3.630 3.532
C 0.428 1.676 2.277
H 1.081 4.204 -2.179
C 0.258 -1.966 -2.019
O 0.604 3.112 2.470
H 0.478 3.829 0.154
H -0.847 1.317 -0.920
H 1.266 -2.359 -2.140
H 0.087 1.252 3.222
O 0.327 -0.562 -1.717
C 1.302 -0.198 -0.861
F 0.449 3.133 4.690
C -0.509 -4.219 -1.255
H -1.941 -1.173 -0.514
C -0.487 -2.727 -0.942
C 2.253 1.617 0.551
H 1.575 1.471 -2.746
H -0.818 0.343 1.226

Harmonic vibrations (cm^-1): 16, 18, 26, 40, 47, 56, 77, 88, 118, 128, 153, 184, 192, 199, 233, 249, 302, 305, 333, 345, 350, 368, 391, 414, 437, 449, 450, 457, 474, 498, 524, 538, 588, 594, 598, 631, 671, 685, 724, 764, 786, 802, 822, 827, 857, 872, 884, 887, 894, 907, 924, 933, 938, 947, 967, 995, 1012, 1017, 1029, 1037, 1048, 1060, 1063, 1076, 1085, 1113, 1135, 1139, 1144, 1162, 1166, 1178, 1190, 1199, 1208, 1209, 1217, 1246, 1251, 1267, 1277, 1288, 1294, 1305, 1314, 1319, 1322, 1329, 1337, 1340, 1347, 1356, 1365, 1366, 1382, 1383, 1388, 1391, 1404, 1407, 1417, 1422, 1426, 1432, 1477, 1483, 1484, 1491, 1493, 1495, 1497, 1502, 1509, 1513, 1523, 1774, 2956, 2976, 3008, 3020, 3041, 3050, 3050, 3053, 3055, 3056, 3062, 3067, 3069, 3077, 3087, 3092, 3093, 3099, 3103, 3106, 3109, 3111, 3114, 3125, 3127
Zero-point energy: 11.330 eV
Entropy at 298.15 K (vibrations below 60 cm^-1 counted as 60): 647.8 J/(mol K)
Rotational constants (GHz): 0.366, 0.127, 0.109